## Reaction enthalpies from bond strengths (computed, isolated molecules, 298.15 K, bond dissociation enthalpies in kJ/mol, from a machine-learned potential, ±2 kJ/mol)

NCCOC(=O)CN + methane, C → COCCN + NCC=O
Broken: O-C in NCCOC(=O)CN 416.0, C-H in methane, C 438.0
Formed: O-C in COCCN 351.0, C-H in NCC=O 371.8
ΔH = 854.0 - 722.8 = 131.2 kJ/mol

COCCCCN(C)C + hydrogen, [H][H] → CCCOC + trimethylamine, CN(C)C
Broken: C-C in COCCCCN(C)C 340.5, H-H in hydrogen, [H][H] 435.4
Formed: C-H in CCCOC 425.1, C-H in trimethylamine, CN(C)C 386.8
ΔH = 775.9 - 811.9 = -36.0 kJ/mol

COC1CCCC1Cl + hydrogen, [H][H] → OC1CCCC1Cl + methane, C
Broken: O-C in COC1CCCC1Cl 347.3, H-H in hydrogen, [H][H] 435.4
Formed: O-H in OC1CCCC1Cl 440.6, C-H in methane, C 438.0
ΔH = 782.7 - 878.6 = -95.9 kJ/mol

FC1CCOCC1 + chlorine, ClCl → FC1(Cl)CCOCC1 + hydrogen chloride, Cl
Broken: C-H in FC1CCOCC1 411.8, Cl-Cl in chlorine, ClCl 242.0
Formed: C-Cl in FC1(Cl)CCOCC1 361.0, H-Cl in hydrogen chloride, Cl 431.1
ΔH = 653.8 - 792.1 = -138.3 kJ/mol

vinyl chloride, C=CCl + hydrogen sulfide, S → SC=CCl + hydrogen, [H][H]
Broken: C-H in vinyl chloride, C=CCl 469.4, S-H in hydrogen sulfide, S 380.5
Formed: C-S in SC=CCl 371.1, H-H in hydrogen, [H][H] 435.4
ΔH = 849.9 - 806.5 = 43.4 kJ/mol